## Electron affinities of radicals (computed, gas phase, 298.15 K, ±0.03 eV)

radical: anion | electron affinity (eV)
CO[C]1CCC(c2ccc(N)cc2)C1=O: CO[C-]1CCC(c2ccc(N)cc2)C1=O | 1.478
COC1CC[C](c2ccc(N)cc2)C1=O: COC1CC[C-](c2ccc(N)cc2)C1=O | 1.914
COC1CCC(c2ccc([NH])cc2)C1=O: COC1CCC(c2ccc([NH-])cc2)C1=O | 1.800
CC[N]C(=O)NCS: CC[N-]C(=O)NCS | 2.716
CCNC(=O)[N]CS: CCNC(=O)[N-]CS | 2.711
CCNC(=O)NC[S]: CCNC(=O)NC[S-] | 2.699
[CH2]C(=O)NCOc1cccc(C(N)=O)c1: [CH2-]C(=O)NCOc1cccc(C(N)=O)c1 | 2.501
CC(=O)[N]COc1cccc(C(N)=O)c1: CC(=O)[N-]COc1cccc(C(N)=O)c1 | 3.692
CC(=O)NCOc1cccc(C([NH])=O)c1: CC(=O)NCOc1cccc(C([NH-])=O)c1 | 3.126